**Isomers (computed, isolated molecules, 298.15 K)**

**C6H10N2O (±0.19 kcal/mol)**

| isomer | enthalpy above the lowest of these (kcal/mol) |
| --- | --- |
| NC/C=C/C=N/[C@@H]1CO1 | 0.0 |
| NC/C=C\C=N\[C@@H]1CO1 | 2.2 |
| NC/C=C/C=N\[C@@H]1CO1 | 3.7 |
| NC/C=C\C=N/[C@@H]1CO1 | 6.9 |

**C15H20N4O3S (±0.3 kcal/mol)**

| isomer | enthalpy above the lowest of these (kcal/mol) |
| --- | --- |
| c1onnc1S[C@@H]1CCCOC[C@H]1N[C@@H]1CCCc2conc21 | 0.0 |
| c1onnc1S[C@@H]1CCCOC[C@@H]1N[C@H]1CCCc2conc21 | 2.3 |
| c1onnc1S[C@@H]1CCCOC[C@H]1N[C@H]1CCCc2conc21 | 2.4 |
| c1onnc1S[C@@H]1CCCOC[C@@H]1N[C@@H]1CCCc2conc21 | 2.7 |

**C5H6N2O5 (±0.5 kcal/mol)**

| isomer | enthalpy above the lowest of these (kcal/mol) |
| --- | --- |
| O=C1NC(=O)[C@@H]([N+](=O)[O-])[C@@H]1CO | 0.0 |
| NC(=O)/C=C/C(=O)OC[N+](=O)[O-] | 12.5 |
| NC(=O)CC(=O)C(=O)C[N+](=O)[O-] | 13.9 |
| CO[C@@H]1C(=O)NC(=O)[C@H]1[N+](=O)[O-] | 14.3 |
| O=C(O)C/C=N/C(=O)C[N+](=O)[O-] | 16.0 |
| CC(=O)O[C@@H]1NC(=O)[C@H]1[N+](=O)[O-] | 16.6 |
| N#CCCOC(=O)OC[N+](=O)[O-] | 18.9 |
| CC(=O)O/C=N\C(=O)C[N+](=O)[O-] | 19.1 |
| CC(=O)OCC(=O)/N=C/[N+](=O)[O-] | 27.4 |
| CC(=O)/C=N/OC(=O)C[N+](=O)[O-] | 56.9 |
| CC(=O)CC(=O)O/N=C/[N+](=O)[O-] | 61.0 |
| O=C(/C=C\C[N+](=O)[O-])C[N+](=O)[O-] | 96.4 |

**C17H29F3N2O2 (±0.3 kcal/mol)**

| isomer | enthalpy above the lowest of these (kcal/mol) |
| --- | --- |
| CO[C@@H]1CCCCC[C@@H]2N[C@H](C(F)(F)F)[C@@H]([C@H](O)CN3CCC3)[C@@H]21 | 0.0 |
| CO[C@@H]1CCCCC[C@@H]2N[C@@H](C(F)(F)F)[C@@H]([C@H](O)CN3CCC3)[C@@H]21 | 3.8 |
| CO[C@@H]1CCCCC[C@@H]2N[C@@H](C(F)(F)F)[C@@H]([C@@H](O)CN3CCC3)[C@@H]21 | 6.9 |
| CO[C@@H]1CCCCC[C@@H]2N[C@H](C(F)(F)F)[C@H]([C@@H](O)CN3CCC3)[C@@H]21 | 9.9 |

**C12H17OP (±0.2 kcal/mol)**

| isomer | enthalpy above the lowest of these (kcal/mol) |
| --- | --- |
| Cc1ccc(/C=C/OCP(C)C)cc1 | 0.0 |
| Cc1ccc(/C=C\OCP(C)C)cc1 | 0.0 |

**C14H19N (±0.2 kcal/mol)**

| isomer | enthalpy above the lowest of these (kcal/mol) |
| --- | --- |
| C=C[C@@H]1CCC[C@H](Cc2ccccc2)N1 | 0.0 |
| C=C[C@@H]1CCC[C@@H](Cc2ccccc2)N1 | 1.6 |

**C15H26N4O3S (±0.3 kcal/mol)**

| isomer | enthalpy above the lowest of these (kcal/mol) |
| --- | --- |
| CC(=O)[C@@H]1NC[C@@H]2N[C@H](C(=O)OC3(N(C)C)CCC3)NC[C@H]2S1 | 0.0 |
| CC(=O)[C@@H]1NC[C@@H]2N[C@@H](C(=O)OC3(N(C)C)CCC3)NC[C@@H]2S1 | 2.9 |
| CC(=O)[C@@H]1NC[C@H]2N[C@@H](C(=O)OC3(N(C)C)CCC3)NC[C@H]2S1 | 3.9 |
| CC(=O)[C@@H]1NC[C@@H]2N[C@H](C(=O)OC3(N(C)C)CCC3)NC[C@@H]2S1 | 5.2 |

**C6H10N2O2S (±0.5 kcal/mol)**

| isomer | enthalpy above the lowest of these (kcal/mol) |
| --- | --- |
| CN(CC#N)C(=O)C[S@@](C)=O | 0.0 |
| CO/C(CC#N)=N/C[S@@](C)=O | 14.3 |
| CO/C(C[S@@](C)=O)=N/CC#N | 16.7 |
| CS(=O)(=O)C/C=C/CC=[N+]=[N-] | 36.5 |
| C=C[C@@H](N/C=C\SC)[N+](=O)[O-] | 66.5 |